Proton affinity by substituent (calculated, gas phase, 298.15 K, ±0.5 kcal/mol):

substituent: molecule; product; proton affinity (kcal/mol)
trifluoromethyl: CP(C)CNC(=O)C(N)C(F)(F)F; CP(C)CNC(=O)C([NH3+])C(F)(F)F; 213.1
H: CP(C)CNC(=O)CN; CP(C)CNC(=O)C[NH3+]; 221.9
4-chlorophenyl: CP(C)CNC(=O)C(N)c1ccc(Cl)cc1; CP(C)CNC(=O)C([NH3+])c1ccc(Cl)cc1; 224.0
methoxymethyl: COCC(N)C(=O)NCP(C)C; COCC([NH3+])C(=O)NCP(C)C; 225.4
aminomethyl: CP(C)CNC(=O)C(N)CN; CP(C)CNC(=O)C([NH3+])CN; 227.6
4-methylphenyl: Cc1ccc(C(N)C(=O)NCP(C)C)cc1; Cc1ccc(C([NH3+])C(=O)NCP(C)C)cc1; 229.7